**Calculated electron affinities of radicals (isolated molecules, 298.15 K, ±0.5 kcal/mol)**

radical: anion | electron affinity (kcal/mol)
- [CH2]C(=O)OCOC(=O)C(N)Cl: [CH2-]C(=O)OCOC(=O)C(N)Cl | 52.6
- CC(=O)OCOC(=O)[C](N)Cl: CC(=O)OCOC(=O)[C-](N)Cl | 37.8